# Enthalpies of homolysis (calculated, gas phase, 298.15 K, ±2 kJ/mol)

## CSCC#CCC#N

| bond | radicals formed | enthalpy of homolysis (kJ/mol) |
| --- | --- | --- |
| C-S | methyl radical ([CH3]) + N#CCC#CC[S] | 316 |
| C-S | C[S] + [CH2]C#CCC#N | 257 |
| C-C | [CH2]SC + [C]#CCC#N | 492 |
| C-C | [C]#CCSC + [CH2]C#N | 478 |
| C-C | [CH2]C#CCSC + [C]#N | 441 |
| C-H | [CH2]SCC#CCC#N + hydrogen atom ([H]) | 397 |
| C-H | CS[CH]C#CCC#N + hydrogen atom ([H]) | 344 |
| C-H | CSCC#C[CH]C#N + hydrogen atom ([H]) | 348 |

## CC(=O)NCNC(=O)C[N+](=O)[O-]

| bond | radicals formed | enthalpy of homolysis (kJ/mol) |
| --- | --- | --- |
| C-C | methyl radical ([CH3]) + O=[C]NCNC(=O)C[N+](=O)[O-] | 375 |
| C-N | acetyl radical (C[C]=O) + [NH]CNC(=O)C[N+](=O)[O-] | 416 |
| C-N | CC([NH])=O + [CH2]NC(=O)C[N+](=O)[O-] | 388 |
| C-N | [CH2]NC(C)=O + [NH]C(=O)C[N+](=O)[O-] | 402 |
| C-N | CC(=O)NC[NH] + O=[C]C[N+](=O)[O-] | 426 |
| C-C | CC(=O)NCN[C]=O + [CH2][N+](=O)[O-] | 358 |
| C-H | [CH2]C(=O)NCNC(=O)C[N+](=O)[O-] + hydrogen atom ([H]) | 411 |
| N-H | CC(=O)[N]CNC(=O)C[N+](=O)[O-] + hydrogen atom ([H]) | 459 |
| C-H | CC(=O)N[CH]NC(=O)C[N+](=O)[O-] + hydrogen atom ([H]) | 384 |
| N-H | CC(=O)NC[N]C(=O)C[N+](=O)[O-] + hydrogen atom ([H]) | 463 |
| C-H | CC(=O)NCNC(=O)[CH][N+](=O)[O-] + hydrogen atom ([H]) | 403 |
| C-N | [CH2]C(=O)NCNC(C)=O + O=[N+][O-] | 226 |